Computed reaction thermochemistry (gas phase, 298.15 K, ±0.02 eV):

reaction,reaction enthalpy (eV),Gibbs energy of reaction (eV)
COCC1(Br)CC1N ⇌ COCC1=CC1N + Br,1.692,1.184
COCC1C(N)C1Br ⇌ COCC1=CC1N + Br,1.608,1.108
NC1C=C1COCCl + Cl ⇌ COCC1=CC1N + ClCl,1.435,1.389
COCC1C(N)C1O ⇌ COCC1=CC1N + O,1.397,0.859
COCC1CC1Cl ⇌ COCC1C=C1 + Cl,1.682,1.198
COCC1(Cl)C=C1 + Cl ⇌ COCC1C=C1 + ClCl,1.491,1.462
COCC1CC1Br ⇌ COCC1C=C1 + Br,1.757,1.272
COCC1C(Br)C1Br ⇌ COCC1C=C1 + BrBr,2.108,1.605
CS(=O)(=O)C1CC1O ⇌ CS(=O)(=O)C1=CC1 + O,1.791,1.224
CS(=O)(=O)C1CC1 ⇌ CS(=O)(=O)C1=CC1 + [H][H],2.654,2.221
CS(=O)(=O)C1(O)CC1 ⇌ CS(=O)(=O)C1=CC1 + O,1.861,1.312
CS(=O)(=O)C1=CC1Cl + Cl ⇌ CS(=O)(=O)C1=CC1 + ClCl,1.381,1.353
CS(=O)(=O)C1CC1N ⇌ CS(=O)(=O)C1=CC1N + [H][H],2.523,2.091
NC1C=C1S(=O)(=O)CCl + Cl ⇌ CS(=O)(=O)C1=CC1N + ClCl,0.982,0.956
CS(=O)(=O)C1(Br)CC1N ⇌ CS(=O)(=O)C1=CC1N + Br,1.781,1.251
CS(=O)(=O)C1(O)CC1N ⇌ CS(=O)(=O)C1=CC1N + O,1.694,1.120
CS(=O)(=O)C1C(Br)C1Br ⇌ CS(=O)(=O)C1C=C1 + BrBr,1.929,1.415
CS(=O)(=O)C1CC1O ⇌ CS(=O)(=O)C1C=C1 + O,1.490,0.946
CS(=O)(=O)C1CC1Br ⇌ CS(=O)(=O)C1C=C1 + Br,1.670,1.183
CS(=O)(=O)C1(Cl)C=C1 + Cl ⇌ CS(=O)(=O)C1C=C1 + ClCl,1.273,1.238
CS(=O)C1(Cl)CC1 ⇌ CS(=O)C1=CC1 + Cl,1.830,1.313
CS(=O)C1(Br)CC1 ⇌ CS(=O)C1=CC1 + Br,1.914,1.395
CS(=O)C1CC1 ⇌ CS(=O)C1=CC1 + [H][H],2.525,2.097
CS(=O)C1CC1Br ⇌ CS(=O)C1=CC1 + Br,1.878,1.374